Reaction enthalpies from bond strengths (calculated, isolated molecules, 298.15 K, bond dissociation enthalpies in kJ/mol, machine-learned potential, ±1.9 kJ/mol)

O=Cc1ccc(F)s1 + [H][H] (hydrogen) → F (hydrogen fluoride) + O=Cc1cccs1 (2-formylthiophene)
Broken: F-C in O=Cc1ccc(F)s1 520.0, H-H in [H][H] (hydrogen) 435.4
Formed: F-H in F (hydrogen fluoride) 570.3, C-H in O=Cc1cccs1 (2-formylthiophene) 491.0
ΔH = 955.4 - 1061.3 = -105.9 kJ/mol